Calculated conformers (gas phase, atoms numbered as in the SMILES, hydrogens last, ±0.004 eV):

COC(=O)C/C=C/C(=O)CC(=O)O:

conformer	shape	energy above the lowest (eV)
1	C1-O2-C3-O4 0°; O2-C3-C5-C6 -171°; C3-C5-C6-C7 132°; C6-C7-C8-O9 179°; C7-C8-C10-C11 -174°; hydrogen bond O13-H···O9 1.71 Å	0.000
2	C1-O2-C3-O4 0°; O2-C3-C5-C6 -43°; C3-C5-C6-C7 -124°; C6-C7-C8-O9 177°; C7-C8-C10-C11 -177°; hydrogen bond O13-H···O9 1.71 Å	0.030
3	C1-O2-C3-O4 0°; O2-C3-C5-C6 49°; C3-C5-C6-C7 122°; C6-C7-C8-O9 -179°; C7-C8-C10-C11 -176°; hydrogen bond O13-H···O9 1.71 Å	0.030
4	C1-O2-C3-O4 0°; O2-C3-C5-C6 175°; C3-C5-C6-C7 -131°; C6-C7-C8-O9 2°; C7-C8-C10-C11 -173°; hydrogen bond O13-H···O9 1.72 Å	0.031
5	C1-O2-C3-O4 0°; O2-C3-C5-C6 -158°; C3-C5-C6-C7 135°; C6-C7-C8-O9 -174°; C7-C8-C10-C11 69°	0.047

COC(=O)C/C=C\C(=O)CC(=O)O:

conformer	shape	energy above the lowest (eV)
1	C1-O2-C3-O4 0°; O2-C3-C5-C6 -178°; C3-C5-C6-C7 -176°; C6-C7-C8-O9 -3°; C7-C8-C10-C11 177°; hydrogen bond O13-H···O9 1.72 Å	0.000
2	C1-O2-C3-O4 1°; O2-C3-C5-C6 170°; C3-C5-C6-C7 -63°; C6-C7-C8-O9 -8°; C7-C8-C10-C11 170°; hydrogen bond O13-H···O9 1.72 Å	0.038
3	C1-O2-C3-O4 0°; O2-C3-C5-C6 174°; C3-C5-C6-C7 179°; C6-C7-C8-O9 2°; C7-C8-C10-C11 -67°	0.040
4	C1-O2-C3-O4 0°; O2-C3-C5-C6 -177°; C3-C5-C6-C7 169°; C6-C7-C8-O9 8°; C7-C8-C10-C11 -69°	0.041
5	C1-O2-C3-O4 -2°; O2-C3-C5-C6 -166°; C3-C5-C6-C7 64°; C6-C7-C8-O9 5°; C7-C8-C10-C11 -66°	0.074

O=C(O)c1coc(O)n1:

conformer	shape	energy above the lowest (eV)
1	O1-C2-O3-H10 180°; O1-C2-C4-C5 0°; O6-C7-O8-H12 -180°; hydrogen bond O3-H···N9 2.14 Å	0.000
2	O1-C2-O3-H10 0°; O1-C2-C4-C5 0°; O6-C7-O8-H12 180°	0.016
3	O1-C2-O3-H10 0°; O1-C2-C4-C5 179°; O6-C7-O8-H12 180°	0.024
4	O1-C2-O3-H10 -180°; O1-C2-C4-C5 0°; O6-C7-O8-H12 0°; hydrogen bond O3-H···N9 2.13 Å	0.071
5	O1-C2-O3-H10 0°; O1-C2-C4-C5 0°; O6-C7-O8-H12 0°	0.123

C=C[C@H](CC#N)S/C=C/C=O:

conformer	shape	energy above the lowest (eV)
1	C1-C2-C3-C4 9°; C2-C3-C4-C5 64°; C2-C3-S7-C8 58°; C3-S7-C8-C9 166°; C8-C9-C10-O11 -179°	0.000
2	C1-C2-C3-C4 -123°; C2-C3-C4-C5 -56°; C2-C3-S7-C8 -61°; C3-S7-C8-C9 -172°; C8-C9-C10-O11 -180°	0.004
3	C1-C2-C3-C4 4°; C2-C3-C4-C5 -66°; C2-C3-S7-C8 52°; C3-S7-C8-C9 174°; C8-C9-C10-O11 -179°	0.007
4	C1-C2-C3-C4 8°; C2-C3-C4-C5 172°; C2-C3-S7-C8 58°; C3-S7-C8-C9 166°; C8-C9-C10-O11 -179°	0.019
5	C1-C2-C3-C4 11°; C2-C3-C4-C5 173°; C2-C3-S7-C8 -152°; C3-S7-C8-C9 -176°; C8-C9-C10-O11 179°	0.031